**Computed bonds broken and formed (gas phase, 298.15 K, bond dissociation enthalpies in kJ/mol, from a machine-learned potential, ±3 kJ/mol)**

C=Cc1cnccc1-c1ccccc1 + hydrogen chloride (Cl) → C=Cc1cnccc1Cl + benzene (c1ccccc1)
Broken: C-C in C=Cc1cnccc1-c1ccccc1 485.2, Cl-H in hydrogen chloride (Cl) 431.1
Formed: C-Cl in C=Cc1cnccc1Cl 397.6, C-H in benzene (c1ccccc1) 471.0
ΔH = 916.3 - 868.6 = 47.7 kJ/mol

O=C(COc1ccccc1)OC[N+](=O)[O-] + water (O) → O=[N+]([O-])CO + O=C(O)COc1ccccc1
Broken: C-O in O=C(COc1ccccc1)OC[N+](=O)[O-] 372.5, O-H in water (O) 496.4
Formed: C-O in O=[N+]([O-])CO 403.9, O-H in O=C(O)COc1ccccc1 462.2
ΔH = 868.9 - 866.1 = 2.8 kJ/mol